# Bonds broken and formed (calculated, gas phase, 298.15 K, bond dissociation enthalpies in kcal/mol, machine-learned potential, ±0.6 kcal/mol)

CC(=O)OCC(=O)c1cccc(C)c1 + chlorine (ClCl) -> chloromethane (CCl) + CC(=O)OCC(=O)c1cccc(Cl)c1: ΔH -18.6 kcal/mol
  broken: C-C in CC(=O)OCC(=O)c1cccc(C)c1 103.6, Cl-Cl in chlorine (ClCl) 57.8
  formed: C-Cl in chloromethane (CCl) 83.6, C-Cl in CC(=O)OCC(=O)c1cccc(Cl)c1 96.4